Geometry (computed, gas phase, Å, at the energy minimum):

44
C17H23FO2S
C -2.4198 0.2324 -0.6230
H 1.6448 3.0143 0.6929
C 2.4148 -0.4470 -1.4348
H 3.6737 2.6533 -0.4522
H -1.1385 -0.0697 1.6965
C -3.3378 -0.4930 0.1393
F -1.9186 2.2728 -1.7264
C 1.8230 1.9779 0.4009
H 0.5389 -0.0405 2.1856
O -1.2381 -2.0100 -1.0258
H -4.1467 3.1354 -0.8949
C 1.5781 -2.3863 0.0403
H 2.5782 -2.7957 -0.1171
H -1.0040 -2.4953 1.2420
H 1.0300 -3.7816 1.6011
H 1.7283 -0.1176 -2.2134
C 1.6617 -0.8718 -0.1645
H 4.0804 0.7923 -2.0064
O -0.5679 -0.0897 -2.4320
C -4.5334 0.0796 0.5466
C 1.1200 -2.7038 1.4607
C -0.2008 -2.0226 1.8040
H 2.3758 2.4395 -1.6068
C -0.1658 -0.5256 1.5015
C 2.8533 1.9888 -0.7317
C -4.8299 1.3897 0.1840
H 2.2226 1.4824 1.2897
C -3.9376 2.1220 -0.5863
H 4.0990 0.2809 -0.3319
H -5.7609 1.8421 0.4936
S -0.9379 -0.6105 -1.1493
H -0.4236 -2.1559 2.8643
H -5.2324 -0.4953 1.1357
H 0.9185 -2.8476 -0.6926
C 0.3215 -0.1412 0.0924
C -2.7454 1.5374 -0.9817
H 0.2854 1.7059 -1.0405
C 3.4438 0.6397 -1.1324
H 2.2714 -0.5230 0.6780
H 2.9356 -1.3205 -1.8317
H -0.3207 1.8395 0.5958
H -3.0983 -1.5169 0.3873
H 1.8912 -2.3569 2.1568
C 0.4684 1.3922 -0.0136
SMILES: O=S(=O)(c1ccccc1F)[C@]12CCCCC[C@@H]1CCCC2

24
C10H10N4
H 0.8108 1.4857 1.8248
C -0.6216 -2.9976 4.3294
H -0.2969 -3.1016 5.3348
C -0.0245 0.7640 -1.3744
C 1.1888 2.6989 0.0947
C -1.4398 -2.7754 1.7872
H 0.6012 4.0120 -3.8578
C 0.5000 1.9383 -1.9425
H -1.4832 -4.7765 1.4443
N -1.1218 -3.9542 0.9774
C 0.7105 1.5884 0.7557
N 0.3643 2.1452 -3.3032
N 1.0997 2.8872 -1.2323
H -0.1159 -4.0617 0.9344
C 0.0841 0.5871 -0.0071
H 0.3273 1.3062 -3.8552
C -0.9873 -2.8680 3.1885
H -0.5092 0.0195 -1.9902
H -2.5275 -2.6769 1.7951
H 1.6780 3.4919 0.6448
C -0.8899 -1.5736 1.1493
N 1.1263 3.1504 -3.9344
C -0.4381 -0.5884 0.6184
H 1.9650 3.2992 -3.3814
SMILES: C#C[C@H](N)C#Cc1ccnc(NN)c1

30
C10H12BrF2N2O2P
Br -3.8866 0.7931 -2.7498
H 4.1807 0.3002 1.0896
F -1.5273 -1.1945 -2.3613
H 4.6903 1.6470 0.0550
H 1.0375 -1.4924 -2.2103
C -2.3626 -0.1770 -0.4301
C -3.9260 1.2782 0.1141
H 0.7176 -2.6246 -0.8748
H 3.0223 -1.7499 -0.7558
O -4.9368 2.1476 0.0191
C -1.6236 -0.4915 1.8788
P 2.6767 0.6253 -0.8329
C 4.2848 0.6361 0.0562
H -0.3614 -1.4266 3.5072
C -3.3499 0.5970 -0.9855
N -3.3585 0.9672 1.2564
H 0.6406 1.5986 0.0763
H 4.9946 -0.0106 -0.4583
C -1.3741 -1.1342 -1.0209
C 1.6808 1.5640 0.3907
F -1.6364 -2.3964 -0.5766
H 2.0887 -1.2439 0.6547
C -0.9512 -0.9861 2.7430
H -5.1400 2.4581 0.9073
H 2.0618 2.5843 0.4363
H 1.7353 1.1189 1.3860
C 2.1960 -1.1155 -0.4258
C 0.9470 -1.5910 -1.1288
O -0.1332 -0.7473 -0.6765
N -2.3870 0.0657 0.9166
SMILES: C#Cn1nc(O)c(Br)c1C(F)(F)OCCP(C)C